## Geometry (calculated, isolated molecules, Å, at the energy minimum)

### Cc1ccc(C[C@H](C#N)Oc2ccccc2)cc1, C16H15NO

33
Cc1ccc(C[C@H](C#N)Oc2ccccc2)cc1 C16H15NO
C -2.5514 0.1164 5.0854
C -2.1240 -0.2227 3.6856
C -0.9658 -0.9631 3.4510
C -0.5850 -1.3015 2.1586
C -1.3524 -0.9091 1.0626
C -0.9013 -1.2337 -0.3343
C 0.0517 -0.1723 -0.8821
C -0.6407 1.1279 -1.0177
N -1.2051 2.1311 -1.1265
O 0.5125 -0.6305 -2.1326
C 1.5884 0.0072 -2.6998
C 2.2113 1.1283 -2.1649
C 3.3040 1.6793 -2.8349
C 3.7673 1.1266 -4.0182
C 3.1282 0.0052 -4.5445
C 2.0432 -0.5548 -3.8913
C -2.5093 -0.1682 1.2933
C -2.8873 0.1696 2.5875
H -3.1800 -0.6728 5.4998
H -1.6900 0.2311 5.7410
H -3.1241 1.0416 5.1072
H -0.3564 -1.2785 4.2882
H 0.3160 -1.8818 2.0000
H -0.3566 -2.1770 -0.3541
H -1.7481 -1.3198 -1.0142
H 0.8867 -0.0407 -0.1882
H 1.8603 1.5952 -1.2576
H 3.7841 2.5538 -2.4194
H 4.6117 1.5639 -4.5302
H 3.4767 -0.4349 -5.4678
H 1.5348 -1.4239 -4.2827
H -3.1129 0.1567 0.4561
H -3.7863 0.7514 2.7448

Rotational constants (GHz): 1.236, 0.168, 0.167

### Cc1ccc(C[C@H](C#N)c2ccc(F)cc2)cc1, C16H14FN

32
Cc1ccc(C[C@H](C#N)c2ccc(F)cc2)cc1 C16H14FN
C -2.7437 3.4566 -0.5835
C -1.8653 2.4362 0.0832
C -0.5060 2.3543 -0.2145
C 0.3123 1.4280 0.4215
C -0.2059 0.5566 1.3769
C 0.6520 -0.4967 2.0163
C 0.5080 -1.8575 1.2873
C 1.2445 -2.8840 2.0326
N 1.8501 -3.6630 2.6360
C 0.9740 -1.7813 -0.1500
C 0.0507 -1.5443 -1.1648
C 0.4642 -1.3969 -2.4836
C 1.8145 -1.4887 -2.7639
F 2.2231 -1.3507 -4.0350
C 2.7590 -1.7247 -1.7815
C 2.3275 -1.8705 -0.4689
C -1.5642 0.6385 1.6792
C -2.3815 1.5629 1.0403
H -2.7290 4.3984 -0.0338
H -2.4085 3.6612 -1.5986
H -3.7764 3.1154 -0.6260
H -0.0824 3.0182 -0.9572
H 1.3627 1.3736 0.1647
H 0.3711 -0.6354 3.0608
H 1.7024 -0.2052 1.9915
H -0.5464 -2.1395 1.3010
H -1.0013 -1.4629 -0.9252
H -0.2396 -1.2137 -3.2814
H 3.8031 -1.7986 -2.0460
H 3.0527 -2.0702 0.3092
H -1.9880 -0.0259 2.4228
H -3.4337 1.6098 1.2906

Rotational constants (GHz): 0.521, 0.316, 0.216

### Cc1ccc(C[C@H]([SiH3])C#N)cc1, C10H13NSi

25
Cc1ccc(C[C@H]([SiH3])C#N)cc1 C10H13NSi
C -1.9864 -2.0259 2.6115
C -1.4440 -1.2211 1.4647
C -0.9488 -1.8445 0.3217
C -0.4771 -1.0975 -0.7521
C -0.4823 0.2955 -0.7113
C 0.0815 1.0980 -1.8520
C 1.5181 1.6157 -1.5895
Si 2.7384 0.2519 -1.0751
C 1.5333 2.6701 -0.5832
N 1.5428 3.4873 0.2372
C -0.9802 0.9230 0.4312
C -1.4520 0.1734 1.5010
H -3.0571 -2.1960 2.4921
H -1.8376 -1.5096 3.5579
H -1.5019 -2.9986 2.6716
H -0.9327 -2.9256 0.2688
H -0.1010 -1.6051 -1.6319
H -0.5626 1.9514 -2.0680
H 0.1155 0.4785 -2.7484
H 1.9053 2.0534 -2.5137
H 2.5993 -0.8553 -2.0409
H 4.0999 0.8106 -1.1495
H 2.4519 -0.2133 0.2896
H -0.9915 2.0035 0.4889
H -1.8306 0.6802 2.3794

Rotational constants (GHz): 1.415, 0.505, 0.447